## Geometry, calculated (gas phase, Å, at the energy minimum)

36
C11H17BF2N2O3
H 1.681 2.895 -1.355
O -2.428 1.413 1.448
N -2.259 0.348 -0.815
C -0.281 -2.293 1.389
H 2.171 0.018 -0.419
H 4.070 2.785 -1.885
H -2.046 -0.534 1.327
C -3.027 1.163 0.119
H 1.701 -2.565 -2.607
H -3.154 2.162 -0.289
F -0.221 -3.060 2.513
N 0.810 1.274 0.677
C 2.250 1.989 -1.178
C 1.480 0.847 -0.606
H -0.560 -2.857 -2.177
O -0.689 -1.937 -1.941
O 1.667 -1.636 -2.375
C -0.715 -0.169 2.831
H -0.869 1.739 -0.570
F 0.614 -2.836 0.509
H -0.100 0.575 3.333
H -1.273 -2.413 0.958
H -2.468 -0.638 -0.748
C -1.520 0.376 1.652
C 0.129 -0.883 1.700
H 0.304 0.953 -2.461
H 4.123 1.037 -1.283
B 0.448 -1.172 -1.979
H 1.204 -0.903 1.877
C 0.318 0.339 -1.555
C -0.311 0.337 0.756
C 3.550 1.938 -1.462
H 1.472 1.174 1.435
H -3.997 0.687 0.267
C -0.856 0.648 -0.647
H -1.218 -0.800 3.559
SMILES: C=C[C@H]1N[C@]23[C@@H](C[C@H]2C(F)F)OCN[C@@H]3[C@@H]1B(O)O